A distorted molecule: computed positions (Å) and forces (eV/Å, ±0.009); atoms in the order of the SMILES, hydrogens last

CC(=O)OOC(=O)CC(N)=O

Energy above the relaxed shape: 1.10 eV

Positions:
C1 0.83 1.45 -2.93
C2 0.71 0.98 -1.59
O3 0.15 1.57 -0.63
O4 1.21 -0.27 -1.35
O5 1.09 -0.73 -0.04
C6 -0.23 -1.31 0.09
O7 -1.08 -1.34 -0.71
C8 -0.38 -1.65 1.50
C9 -0.90 -0.59 2.49
N10 -0.77 0.67 2.12
O11 -1.30 -0.86 3.63
H12 1.73 0.89 -3.41
H13 0.83 2.51 -3.01
H14 -0.10 0.99 -3.50
H15 -1.14 -2.51 1.60
H16 0.55 -2.07 1.98
H17 -0.31 0.96 1.17
H18 -1.06 1.40 2.76

Forces:
C1 -0.11 -3.08 -3.74
C2 -2.17 0.66 6.21
O3 1.31 -0.86 -2.64
O4 1.05 0.18 -2.47
O5 -1.87 -0.48 0.03
C6 1.93 1.34 2.22
O7 -0.82 0.02 -2.31
C8 -0.74 -3.14 2.81
C9 0.25 0.39 1.39
N10 1.14 1.72 -2.86
O11 0.18 -0.76 -1.34
H12 -1.34 1.36 0.64
H13 0.13 0.53 0.03
H14 1.77 1.11 1.14
H15 1.14 1.35 -0.35
H16 -0.79 0.66 -0.71
H17 -1.23 -0.55 2.27
H18 0.17 -0.45 -0.32